**Computed bond lengths and angles of CN(CC(F)(F)F)C(=O)Cc1ccccc1 (isolated molecules, atoms numbered as in the SMILES, hydrogens last)**

| bond | length (Å) |
| --- | --- |
| C1-N2 | 1.454 |
| N2-C3 | 1.440 |
| C3-C4 | 1.514 |
| C4-F5 | 1.332 |
| C4-F6 | 1.336 |
| C4-F7 | 1.342 |
| N2-C8 | 1.372 |
| C8=O9 | 1.219 |
| C8-C10 | 1.516 |
| C10-C11 | 1.511 |
| C11:C12 | 1.393 |
| C12:C13 | 1.391 |
| C13:C14 | 1.390 |
| C14:C15 | 1.391 |
| C15:C16 | 1.390 |
| C16:C11 | 1.395 |

| angle | value (degrees) |
| --- | --- |
| C1-N2-C3 | 118.2 |
| C1-N2-C8 | 124.1 |
| C3-N2-C8 | 117.4 |
| N2-C3-C4 | 112.8 |
| C3-C4-F5 | 112.3 |
| C3-C4-F6 | 110.2 |
| C3-C4-F7 | 111.8 |
| F5-C4-F6 | 108.0 |
| F5-C4-F7 | 107.1 |
| F6-C4-F7 | 107.2 |
| N2-C8-O9 | 121.7 |
| N2-C8-C10 | 117.2 |
| O9-C8-C10 | 121.1 |
| C8-C10-C11 | 112.4 |